Reaction energies (computed, gas phase, 298.15 K, from a machine-learned potential, ±0.02 eV)

reaction                                                                                      reaction enthalpy (eV)
CCCC(O)(S)OC → CCC=C(S)OC + water, O                                                          0.653
CCCC(O)([SiH3])OC → CCC=C([SiH3])OC + water, O                                                0.454
COC(=O)C(C)(O)OC + water, O → methanol, CO + COC(C)(O)C(=O)O                                  0.238
COC(=O)C(O)(Cc1ccco1)OC + chlorine, ClCl → COC(=O)C(O)(Cc1ccco1)OCCl + hydrogen chloride, Cl  -1.274
COC(=O)CC(O)(C=O)OC + chlorine, ClCl → COC(O)(C=O)CC(=O)OCCl + hydrogen chloride, Cl          -1.207
COC(C)(C)O + chlorine, ClCl → COC(C)(O)CCl + hydrogen chloride, Cl                            -1.202
COC(C)(O)Br + chlorine, ClCl → COC(O)(Br)CCl + hydrogen chloride, Cl                          -1.144
COC(C)(O)C#N + methane, C → ethane, CC + COC(O)C#N                                            0.383
COC(C)(O)C(C)(C)C + chlorine, ClCl → COC(C)(O)C(C)(C)CCl + hydrogen chloride, Cl              -1.276
COC(C)(O)C(C)=O + methane, C → acetone, CC(C)=O + COC(C)O                                     0.224
COC(C)(O)C(N)=O + chlorine, ClCl → CC(O)(OCCl)C(N)=O + hydrogen chloride, Cl                  -1.357
COC(C)(O)C1CC1 + hydrogen, [H][H] → CCCC(C)(O)OC                                              -1.546